Bonds broken and formed, calculated (gas phase, 298.15 K, bond dissociation enthalpies in kJ/mol, ±2 kJ/mol)

CC#CCOCC(C)=O + O (water) -> CC#CO + COCC(C)=O; broken C-C in CC#CCOCC(C)=O 501.2, O-H in O (water) 496.4; formed C-O in CC#CO 504.0, C-H in COCC(C)=O 405.0; ΔH 997.6 - 909.0 = 88.6 kJ/mol

CC#CCOCF + O (water) -> OOCF + CC#CC; broken O-C in CC#CCOCF 295.5, O-H in O (water) 496.4; formed O-O in OOCF 177.6, C-H in CC#CC 379.9; ΔH 791.9 - 557.5 = 234.4 kJ/mol

CC(=O)COCC(C)=O + C (methane) -> CC (ethane) + CC(=O)COCC=O; broken C-C in CC(=O)COCC(C)=O 354.2, C-H in C (methane) 438.0; formed C-C in CC (ethane) 376.5, C-H in CC(=O)COCC=O 371.1; ΔH 792.2 - 747.6 = 44.6 kJ/mol

CC(=O)COCC(N)=O + S (hydrogen sulfide) -> CC(=O)COCS + NC=O (formamide); broken C-C in CC(=O)COCC(N)=O 355.6, S-H in S (hydrogen sulfide) 380.5; formed C-S in CC(=O)COCS 304.3, C-H in NC=O (formamide) 392.6; ΔH 736.1 - 696.9 = 39.2 kJ/mol